**Conformers (calculated, gas phase, atoms numbered as in the SMILES, hydrogens last, ±0.1 kcal/mol)**

N#Cc1cccnc1B(O)O:

conformer: shape | ΔE (kcal/mol)
1: N7-C8-B9-O10 1°; C8-B9-O10-H15 0°; C8-B9-O11-H16 -180°; hydrogen bond O10-H···N7 2.17 Å | 0.00
2: N7-C8-B9-O10 0°; C8-B9-O10-H15 0°; C8-B9-O11-H16 0°; hydrogen bond O10-H···N7 2.15 Å | 0.17
3: N7-C8-B9-O10 1°; C8-B9-O10-H15 -180°; C8-B9-O11-H16 0°; hydrogen bond O11-H···N1 2.24 Å | 3.64

CS(=O)(=O)c1cc(Cl)cc(CO)c1:

1: C1-S2-C5-C6 -93°; C9-C10-C11-O12 -38°; C10-C11-O12-H21 -65° | 0.00
2: C1-S2-C5-C6 -93°; C9-C10-C11-O12 -158°; C10-C11-O12-H21 65° | 0.17
3: C1-S2-C5-C6 -88°; C9-C10-C11-O12 7°; C10-C11-O12-H21 -175° | 0.27
4: C1-S2-C5-C6 97°; C9-C10-C11-O12 -162°; C10-C11-O12-H21 -169° | 0.55

CC[C@H](Br)CCCCl:

1: C1-C2-C3-Br4 -64°; C2-C3-C5-C6 -180°; C3-C5-C6-C7 50°; C5-C6-C7-Cl8 57° | 0.00
2: C1-C2-C3-Br4 -63°; C2-C3-C5-C6 -174°; C3-C5-C6-C7 180°; C5-C6-C7-Cl8 -64° | 0.50
3: C1-C2-C3-Br4 69°; C2-C3-C5-C6 -168°; C3-C5-C6-C7 -178°; C5-C6-C7-Cl8 -63° | 1.02
4: C1-C2-C3-Br4 -68°; C2-C3-C5-C6 55°; C3-C5-C6-C7 175°; C5-C6-C7-Cl8 63° | 1.07
5: C1-C2-C3-Br4 -178°; C2-C3-C5-C6 54°; C3-C5-C6-C7 175°; C5-C6-C7-Cl8 64° | 1.11

CC(=O)ON1CCO[C@H](S)C1:

1: C1-C2-O4-N5 -178°; C2-O4-N5-C6 -86°; O8-C9-S10-H20 -68°; O4 on N5 equatorial; S10 on C9 equatorial | 0.00
2: C1-C2-O4-N5 -177°; C2-O4-N5-C6 -86°; O8-C9-S10-H20 70°; O4 on N5 equatorial; S10 on C9 equatorial | 0.52
3: C1-C2-O4-N5 1°; C2-O4-N5-C6 122°; O8-C9-S10-H20 74°; O4 on N5 equatorial; S10 on C9 axial | 0.99
4: C1-C2-O4-N5 178°; C2-O4-N5-C6 -158°; O8-C9-S10-H20 166°; O4 on N5 equatorial; S10 on C9 equatorial | 1.84
5: C1-C2-O4-N5 0°; C2-O4-N5-C6 -122°; O8-C9-S10-H20 -67°; O4 on N5 equatorial; S10 on C9 equatorial | 1.97

CC(=O)N[C@H]([C@H]1CCNCNC1)[C@H]1OC[C@H](Br)C[C@H]1CO:

1: C1-C2-N4-C5 165°; C2-N4-C5-C6 -108°; N4-C5-C6-C7 -78°; N4-C5-C13-O14 177°; C18-C19-C20-O21 63°; C5 on C13 equatorial; Br17 on C16 equatorial; C20 on C19 axial; hydrogen bond N4-H···N9 1.98 Å | 0.00
2: C1-C2-N4-C5 -171°; C2-N4-C5-C6 86°; N4-C5-C6-C7 -49°; N4-C5-C13-O14 -167°; C18-C19-C20-O21 -51°; C5 on C13 equatorial; Br17 on C16 equatorial; C20 on C19 axial | 1.29
3: C1-C2-N4-C5 176°; C2-N4-C5-C6 34°; N4-C5-C6-C7 52°; N4-C5-C13-O14 -42°; C18-C19-C20-O21 -133°; C5 on C13 equatorial; Br17 on C16 equatorial; C20 on C19 axial; hydrogen bond O21-H···O3 1.78 Å | 1.55
4: C1-C2-N4-C5 180°; C2-N4-C5-C6 -114°; N4-C5-C6-C7 54°; N4-C5-C13-O14 -56°; C18-C19-C20-O21 -159°; C5 on C13 equatorial; Br17 on C16 equatorial; C20 on C19 axial; hydrogen bond N4-H···O21 1.95 Å | 2.32
5: C1-C2-N4-C5 -175°; C2-N4-C5-C6 -157°; N4-C5-C6-C7 -43°; N4-C5-C13-O14 86°; C18-C19-C20-O21 -158°; C5 on C13 equatorial; Br17 on C16 equatorial; C20 on C19 axial | 4.00

CCCNC(=O)C(N)N:

1: C1-C2-C3-N4 -63°; C2-C3-N4-C5 -82°; C3-N4-C5-O6 -2°; N4-C5-C7-N8 -147°; C5-C7-N8-H19 -32°; hydrogen bond N8-H···O6 2.19 Å | 0.00
2: C1-C2-C3-N4 64°; C2-C3-N4-C5 -102°; C3-N4-C5-O6 -1°; N4-C5-C7-N8 -145°; C5-C7-N8-H19 -33°; hydrogen bond N4-H···N9 2.15 Å; hydrogen bond N8-H···O6 2.20 Å | 0.00
3: C1-C2-C3-N4 -179°; C2-C3-N4-C5 -158°; C3-N4-C5-O6 1°; N4-C5-C7-N8 23°; C5-C7-N8-H19 -159°; hydrogen bond N9-H···O6 2.19 Å | 0.74
4: C1-C2-C3-N4 178°; C2-C3-N4-C5 -84°; C3-N4-C5-O6 -4°; N4-C5-C7-N8 23°; C5-C7-N8-H19 71° | 1.36
5: C1-C2-C3-N4 179°; C2-C3-N4-C5 -85°; C3-N4-C5-O6 -5°; N4-C5-C7-N8 -103°; C5-C7-N8-H19 57° | 1.49